## Geometry (calculated, gas phase, Å, at the energy minimum)

### CCn1cccc1N, C6H10N2

Rotational constants (GHz): 3.222, 1.939, 1.335

18
C6H10N2
C 1.4363 0.5719 1.6796
H -0.8069 -1.3076 -2.7688
C 0.0573 0.9529 1.1661
N -0.4573 0.0048 0.2003
C -0.1836 0.0129 -1.1439
C -1.2555 -1.0729 0.4858
C -0.8303 -1.0560 -1.7223
H 1.4164 -0.4144 2.1404
H 1.5792 0.8199 -1.7207
H 0.2956 1.2831 -2.6166
H -0.6575 0.9987 1.9864
H -1.5732 -1.2652 1.4955
H 0.0873 1.9280 0.6845
N 0.5981 1.0607 -1.6805
H 2.1570 0.5530 0.8635
H -2.1261 -2.6223 -0.7840
C -1.5155 -1.7422 -0.6848
H 1.7786 1.2947 2.4194

### CCn1ccnc1S(=O)(=O)NCCl, C6H10ClN3O2S

Rotational constants (GHz): 1.254, 0.383, 0.322

23
C6H10ClN3O2S
Cl -3.6279 -0.6257 3.5185
H 3.2237 -0.3864 -0.5454
N 0.4487 -1.3759 0.9543
C 0.1284 -0.3088 0.2545
H -1.5004 -1.4237 2.9351
H 1.7287 0.2137 -3.0941
H -0.0192 0.4004 -2.8717
H -2.5320 -1.5033 0.7926
H 0.9523 1.7621 -3.4423
H 0.3828 2.0325 -1.0222
O -2.0072 0.1635 -1.1104
H 2.3375 -2.3601 1.1650
S -1.4980 0.3617 0.2049
N -2.3360 -0.5990 1.1970
C 0.9432 0.8989 -2.7792
C 1.1651 1.3502 -1.3471
O -1.4384 1.6635 0.7819
C 2.2503 -0.5816 -0.1326
H 2.1182 1.8639 -1.2351
N 1.1777 0.2227 -0.4194
C 1.7881 -1.5535 0.7139
H -1.5961 0.3579 2.8679
C -2.0897 -0.5728 2.6139

### CCn1cnc(S)c1CBr, C6H9BrN2S

Rotational constants (GHz): 0.867, 0.646, 0.415

19
C6H9BrN2S
H 1.6078 0.0528 -1.2693
H 2.0801 0.6269 1.1424
H 1.0438 1.6925 -1.5406
H 2.9645 1.6937 0.0505
H 1.2520 -1.5713 0.7878
N -0.2027 0.5314 -0.3927
C 1.9707 1.4037 0.3876
C -1.3056 1.3218 -0.4373
C -1.9402 -0.5048 0.4431
H -1.2709 2.3174 -0.8478
H -0.2171 -2.5644 0.9728
S -2.9688 -1.6876 1.2288
C 1.1433 0.9120 -0.7883
C -0.5964 -0.6565 0.1781
H -3.6609 -2.0437 0.1395
Br 0.6932 -2.7131 -1.3398
N -2.3718 0.7397 0.0622
H 1.4971 2.2654 0.8546
C 0.2818 -1.8160 0.3686

### CCn1cnc2ccncc21, C8H9N3

Rotational constants (GHz): 2.088, 0.993, 0.712

20
C8H9N3
H -2.1410 -1.1546 0.3998
N 0.4040 1.4520 -1.8080
H 3.1548 0.6326 -2.0448
H 3.9829 -1.2709 -0.6743
H -1.8419 1.5080 1.8874
H 0.3420 -1.8993 1.1361
C -2.0342 -0.0701 0.4298
H -2.9072 0.3562 -0.0619
C -0.7833 1.3035 -1.2751
C 0.3826 -0.2654 -0.2983
H -1.0483 0.0027 2.3517
C 1.1632 0.4672 -1.2051
C -1.9254 0.4232 1.8627
N 2.2009 -1.6543 0.2779
C 2.5017 0.1114 -1.3613
N -0.8770 0.2904 -0.3656
C 0.9253 -1.3197 0.4305
H -1.6440 1.9079 -1.5145
C 2.9531 -0.9502 -0.5954
H -2.8079 0.1295 2.4285

### CCn1nc(C(=O)OC)c([P@@](C)C/C=N/O)n1, C9H15N4O3P

Rotational constants (GHz): 0.416, 0.390, 0.304

32
C9H15N4O3P
H 3.2871 0.6608 2.0652
H 3.0251 -0.3811 -2.4504
C 0.8435 -0.4875 0.6484
H 0.0521 2.8735 1.1822
C -3.3247 -3.0040 0.2654
C -0.6331 2.0442 1.3417
C 1.9662 -0.4885 -2.6684
H -3.0727 -3.7624 1.0018
H 1.9267 0.8954 -4.3105
H -0.3301 1.7095 3.4264
O -1.6039 -1.7364 1.7719
H -3.9186 -2.2281 0.7408
O -1.4817 2.7275 -0.5747
H 0.3490 0.6156 -3.5610
C 2.3582 1.2011 2.2360
N 1.3083 -0.7092 -1.3929
N 1.7579 -0.1548 -0.2713
H 1.5497 1.6234 -2.7425
P 0.9872 -0.0111 2.3967
H 2.2199 1.9094 1.4220
N 0.1700 -1.3576 -1.3007
C -1.3553 -1.8228 0.5917
C -0.4748 1.1390 2.5069
C -0.1467 -1.2440 -0.0061
H -2.2257 2.4642 -1.1201
H 2.4441 1.7355 3.1822
H -1.3567 0.5124 2.6202
O -2.1336 -2.4418 -0.2964
C 1.4115 0.7409 -3.3640
H 1.8089 -1.3873 -3.2583
N -1.5490 1.8058 0.4872
H -3.8588 -3.4414 -0.5697

### CCn1nc(C(=O)OC)c([P@@](C)C/C=N\O)n1, C9H15N4O3P

Rotational constants (GHz): 0.454, 0.412, 0.301

32
C9H15N4O3P
C -0.9951 -1.6010 1.8219
H -0.9817 3.0599 -2.3649
H -1.2218 3.7440 -0.7466
C -1.3164 2.8473 -1.3536
H 0.4110 2.0317 3.3386
H 0.1917 0.5726 4.3055
H -3.0326 2.0699 -0.3139
C -2.7348 2.3083 -1.3327
C 2.6140 -2.2194 -2.7675
H -0.9398 0.9559 2.9801
H 2.4486 -2.3519 -3.8302
H -1.7239 -1.2483 2.5407
O 2.5100 -1.4231 -0.2802
H -2.8057 1.4065 -1.9374
O 1.7615 -1.1356 -2.3813
H 2.3502 -3.1195 -2.2184
O -0.5649 -2.4033 -0.2084
N -0.2158 1.7260 0.4963
P 1.2448 0.0739 2.1975
H 0.5737 -1.9941 3.1987
C 0.4468 -1.6098 2.1847
H -1.1076 -2.6087 -0.9727
H -3.4215 3.0518 -1.7333
H 3.6533 -1.9724 -2.5672
C 0.6312 0.6945 0.6031
C 0.0985 0.9899 3.3027
N -0.3804 1.8774 -0.8131
C 0.9297 0.2656 -0.7030
C 1.8140 -0.8435 -1.0800
N -1.5261 -1.9412 0.7101
N 0.2630 1.0239 -1.5791
H 1.0262 -2.2273 1.5035